Proton affinities, calculated (gas phase, 298.15 K, machine-learned potential, ±1.8 kJ/mol):

**CN1CCC(N(C)C)C1**

ion formed,atom,proton affinity (kJ/mol)
CN(C)C1CC[NH+](C)C1,N,982.9
CN1CCC([NH+](C)C)C1,N,981.8

**CCC(Cl)C(C)=O**

ion formed,atom,proton affinity (kJ/mol)
CCC(Cl)C(C)=[OH+],O,823.4

**C=NCCCl**

ion formed,atom,proton affinity (kJ/mol)
C=[NH+]CCCl,N,897.6

**C=CN(C)CCl**

ion formed,atom,proton affinity (kJ/mol)
C=C[NH+](C)CCl,N,866.9

**CCOC(=O)C[N+](=O)[O-]**

ion formed,atom,proton affinity (kJ/mol)
CCOC(=[OH+])C[N+](=O)[O-],O,813.1

**O=CCC[SiH3]**

ion formed,atom,proton affinity (kJ/mol)
[OH+]=CCC[SiH3],O,786.0

**NN1CCOC(Br)C1**

ion formed,atom,proton affinity (kJ/mol)
N[NH+]1CCOC(Br)C1,N,914.6
[NH3+]N1CCOC(Br)C1,N,888.7

**CC(=O)CC(=O)O**

ion formed,atom,proton affinity (kJ/mol)
CC(=[OH+])CC(=O)O,O,852.5

**N#CCCO[SiH3]**

ion formed,atom,proton affinity (kJ/mol)
[NH+]#CCCO[SiH3],N,799.7
N#CCC[OH+][SiH3],O,769.7

**CC(C)(CCN)C1CC1**

ion formed,atom,proton affinity (kJ/mol)
CC(C)(CC[NH3+])C1CC1,N,951.3

**CC(=CCN)CO**

ion formed,atom,proton affinity (kJ/mol)
CC(=CC[NH3+])CO,N,960.8

**CCNS(=O)(=O)CS**

ion formed,atom,proton affinity (kJ/mol)
CCNS(=O)(=[OH+])CS,O,808.1
CCNS(=O)(=O)C[SH2+],S,774.4